**Calculated geometry (gas phase, Å, at the energy minimum)**

27
C11H11NO4
C -0.738 -1.901 -0.267
H -0.887 -3.857 2.507
O -1.184 1.223 -2.344
H 1.149 -0.129 -3.120
C -0.207 2.533 -0.098
C 0.372 1.411 -0.588
H -1.403 -1.392 -0.949
C 0.644 -1.839 -0.411
H -1.529 2.553 -1.410
O 1.287 -1.149 -1.404
C -1.278 -2.635 0.789
C -0.191 0.777 -1.756
H -2.352 -2.680 0.899
C 1.477 -2.499 0.491
C 0.925 -3.221 1.536
H 1.577 -3.728 2.233
N -0.363 4.292 1.519
O 1.356 2.812 1.669
O -1.285 3.108 -0.625
C 0.352 3.219 1.121
H 2.547 -2.430 0.355
C -0.458 -3.295 1.691
C 0.479 -0.459 -2.326
H -1.184 4.572 1.017
H -0.287 -1.098 -2.768
H -0.057 4.799 2.328
H 1.240 1.012 -0.091
SMILES: NC(=O)/C(O)=C/C(=O)COc1ccccc1